# Electron affinities of radicals (calculated, isolated molecules, 298.15 K, machine-learned potential, ±0.5 kcal/mol)

radical: anion, electron affinity (kcal/mol)
C=CC[N]C=CC1CC1: C=CC[N-]C=CC1CC1, 30.1